## Calculated heats of reaction (isolated molecules, 298.15 K, machine-learned potential, ±3 kJ/mol)

reaction,type,heat of reaction (kJ/mol),ΔG (kJ/mol)
Fc1ccc(CO[SiH3])cc1 + nitric acid (O[N+](=O)[O-]) -> O=[N+]([O-])c1cc(CO[SiH3])ccc1F + water (O),nitration of the aromatic ring with nitric acid,-97,-93
Fc1ccc(CO[SiH3])cc1 + chlorine (ClCl) -> Fc1ccc(CO[SiH3])cc1Cl + hydrogen chloride (Cl),chlorination of the aromatic ring,-111,-108
Fc1ccc(CO[SiH3])cc1 + chlorine (ClCl) -> Fc1ccc(C(Cl)O[SiH3])cc1 + hydrogen chloride (Cl),chlorination of a saturated carbon,-130,-126
Fc1ccc(CO[SiH3])cc1 + methane (C) -> CO[SiH3] + Cc1ccc(F)cc1,exchange of groups with methane,19,6